# Calculated electron affinities of radicals (isolated molecules, 298.15 K, machine-learned potential, ±0.5 kcal/mol)

radical: anion, electron affinity (kcal/mol)
- CC(C)[CH]C(=O)SCOc1ccccc1: CC(C)[CH-]C(=O)SCOc1ccccc1, 56.9
- C=CN1CCOC([O])C1: C=CN1CCOC([O-])C1, 60.7